## Proton affinities of CCN(C)C(=O)CC=O (calculated, gas phase, 298.15 K, machine-learned potential, ±0.5 kcal/mol)

ion formed: atom | proton affinity (kcal/mol)
- CCN(C)C(=[OH+])CC=O: O | 222.0